## Reaction thermochemistry (computed, isolated molecules, 298.15 K, ±4 kJ/mol)

reaction	ΔH (kJ/mol)	Gibbs energy of reaction (kJ/mol)
C#CN1c2ocnc2CCC1C=NOC(=O)O + methane, C -> C#CN1c2ocnc2CCC1C + C=NOC(=O)O	20.1	9.8
C#CN1c2ocnc2CCC1C=NOC(=O)O + methylamine, CN -> C#CN1c2ocnc2CCC1C=NOC(=O)NC + water, O	-41.5	-39.9
C#CNC#CC1CNCC(C(N)C(=O)OC)C1 + chlorine, ClCl -> C#CNC#CC1(Cl)CNCC(C(N)C(=O)OC)C1 + hydrogen chloride, Cl	-128.0	-126.6
C#CNC#CC1CNCC(C(N)C(=O)OC)C1 + methane, C -> C#CNC#C + COC(=O)C(N)C1CNCC(C)C1	29.0	18.7
C#CNC(=Nc1nccs1)c1nsc(CO)n1 + methane, C -> C#CNC(=Nc1nccs1)c1nsc(C)n1 + methanol, CO	16.0	5.1
C#CNC(=Nc1nccs1)c1nsc(CO)n1 + hydrogen, [H][H] -> C=CNC(=Nc1nccs1)c1nsc(CO)n1	-204.8	-167.7
C#CNCC1(C)CCCC1NN + hydrogen, [H][H] -> C=CNCC1(C)CCCC1NN	-189.8	-153.7
C#CNCC1(C)CCCC1NN + chlorine, ClCl -> C#CNCC1(C)CC(Cl)CC1NN + hydrogen chloride, Cl	-128.8	-126.9
C#CNCSc1nc(Sc2cc(C=NO)ncn2)n(C=O)n1 + nitric acid, O[N+](=O)[O-] -> C#CNCSc1nc(Sc2ncnc(C=NO)c2[N+](=O)[O-])n(C=O)n1 + water, O	-66.6	-57.1
C#CNCSc1nc(Sc2cc(C=NO)ncn2)n(C=O)n1 + methane, C -> C#CNCSc1nc(Sc2cc(C)ncn2)n(C=O)n1 + C=NO	27.6	16.5